## Conformers of N[C@H]1CCN[C@H](/C=N\O)C[C@H]1OCO[C@@H]1CCNC[C@@H]1C(F)(F)F (calculated, gas phase, atoms numbered as in the SMILES, hydrogens last, from a machine-learned potential, ±0.4 kJ/mol)

conformer,shape,relative energy (kJ/mol)
1,H25-N1-C2-C3 54°; N5-C6-C7-N8 72°; C7-N8-O9-H35 177°; C10-C11-O12-C13 -151°; C11-O12-C13-O14 75°; O14 on C15 equatorial; C21 on C20 axial,0.00
2,H25-N1-C2-C3 38°; N5-C6-C7-N8 157°; C7-N8-O9-H35 -176°; C10-C11-O12-C13 71°; C11-O12-C13-O14 82°; O14 on C15 equatorial; C21 on C20 axial; hydrogen bond N1-H···O14 2.19 Å,0.79
3,H25-N1-C2-C3 -60°; N5-C6-C7-N8 65°; C7-N8-O9-H35 177°; C10-C11-O12-C13 -150°; C11-O12-C13-O14 -160°; O14 on C15 axial; C21 on C20 equatorial,2.92
4,H25-N1-C2-C3 -46°; N5-C6-C7-N8 -69°; C7-N8-O9-H35 179°; C10-C11-O12-C13 -81°; C11-O12-C13-O14 -67°; O14 on C15 equatorial; C21 on C20 axial,3.18